**Calculated conformers (isolated molecules, atoms numbered as in the SMILES, hydrogens last, from a machine-learned potential, ±0.4 kJ/mol)**

**NN[C@]12CCNC[C@H](C#Cc3cnnnc3C(N)=O)[C@@H]1CCN2**

conformer: shape, relative energy (kJ/mol)
1: H24-N1-N2-C3 168°; N1-N2-C3-C4 -66°; N15-C16-C17-N18 4°; C16-C17-N18-H36 -178°; hydrogen bond N2-H···O19 2.15 Å, 0.0
2: H24-N1-N2-C3 -32°; N1-N2-C3-C4 -75°; N15-C16-C17-N18 -2°; C16-C17-N18-H36 1°; hydrogen bond N1-H···N23 2.26 Å, 12.8
3: H24-N1-N2-C3 94°; N1-N2-C3-C4 -54°; N15-C16-C17-N18 -2°; C16-C17-N18-H36 0°; hydrogen bond N2-H···O19 2.24 Å, 13.6

**NN[C@]12CCNC[C@@H](C#Cc3cnnnc3C(N)=O)[C@@H]1CCN2**

1: H24-N1-N2-C3 -87°; N1-N2-C3-C4 -164°; N15-C16-C17-N18 1°; C16-C17-N18-H36 0°; hydrogen bond N1-H···N23 2.21 Å, 0.0
2: H24-N1-N2-C3 93°; N1-N2-C3-C4 -74°; N15-C16-C17-N18 1°; C16-C17-N18-H36 0°; hydrogen bond N1-H···N23 2.21 Å, 0.3
3: H24-N1-N2-C3 93°; N1-N2-C3-C4 -74°; N15-C16-C17-N18 0°; C16-C17-N18-H36 180°; hydrogen bond N1-H···N23 2.21 Å, 0.4
4: H24-N1-N2-C3 -156°; N1-N2-C3-C4 -57°; N15-C16-C17-N18 -3°; C16-C17-N18-H36 179°; hydrogen bond N1-H···N23 2.23 Å; hydrogen bond N2-H···N6 2.15 Å, 5.9
5: H24-N1-N2-C3 38°; N1-N2-C3-C4 -60°; N15-C16-C17-N18 1°; C16-C17-N18-H36 -180°; hydrogen bond N2-H···N6 2.22 Å, 7.1

**O[C@@H]1[C@H]2[C@H](c3ccncc3)[C@@H]12**

1: H12-O1-C2-C3 158°; C3-C4-C5-C6 -127°, 0.0
2: H12-O1-C2-C3 36°; C3-C4-C5-C6 -126°, 1.0

**C/C=C/c1cccc(-c2ccc(N)cc2)c1**

1: C2-C3-C4-C5 -168°; C7-C8-C9-C10 143°; C11-C12-N13-H27 -155°, 0.0
2: C2-C3-C4-C5 -8°; C7-C8-C9-C10 38°; C11-C12-N13-H27 -27°, 0.0
3: C2-C3-C4-C5 -17°; C7-C8-C9-C10 -37°; C11-C12-N13-H27 -155°, 0.1

**O=C(O)N1CC[C@]1(Cl)/C=N/O**

1: O1-C2-O3-H12 -1°; O1-C2-N4-C5 -165°; C6-C7-C9-N10 10°; C9-N10-O11-H18 -180°, 0.0
2: O1-C2-O3-H12 -2°; O1-C2-N4-C5 15°; C6-C7-C9-N10 11°; C9-N10-O11-H18 -180°, 0.0
3: O1-C2-O3-H12 0°; O1-C2-N4-C5 164°; C6-C7-C9-N10 8°; C9-N10-O11-H18 -179°, 1.5

**C=CC(C=C)S/C=C/C(C)(C)C**

1: C1-C2-C3-C4 6°; C2-C3-C4-C5 -126°; C2-C3-S6-C7 169°; C3-S6-C7-C8 -139°; C7-C8-C9-C10 -124°, 0.0
2: C1-C2-C3-C4 -115°; C2-C3-C4-C5 0°; C2-C3-S6-C7 68°; C3-S6-C7-C8 -138°; C7-C8-C9-C10 -3°, 0.7